## Calculated isomers (isolated molecules, 298.15 K)

### C7H10O4 (±0.009 eV)

isomer: relative enthalpy (eV)
C=C[C@@H](O)O/C=C\OC(C)=O: 0.000
C=C[C@@H](O)O/C=C/OC(C)=O: 0.079

### C8H13NO (±0.009 eV)

C=C[C@@H](O/C=C\N)C(=C)C: 0.000
C=C[C@@H](O/C=C/N)C(=C)C: 0.164

### C7H13O2P (±0.009 eV)

CC(=O)CO/C=C/P(C)C: 0.000
CC(=O)CO/C=C\P(C)C: 0.116

### C15H18FN2O2PS2 (±0.014 eV)

C#C[C@@H](F)[C@@](C)(CS)c1ccc(C#N)c(S(=O)(=O)NP(C)C)c1: 0.000
C#C[C@@H](F)[C@](C)(CS)c1ccc(C#N)c(S(=O)(=O)NP(C)C)c1: 0.006

### C4H8FNO3 (±0.018 eV)

CC(=O)NCC(O)(O)F: 0.000
CC(=O)OC[C@@](N)(O)F: 0.375
NC(=O)CC(O)(O)CF: 0.407
O=C(NCCO)OCF: 0.887

### C14H26N4O3S (±0.014 eV)

CN[C@@H]1CN[C@@H](/N=C/[C@]23CC[C@H]2CC[C@@H](O)C3)[C@@H]1S(N)(=O)=O: 0.000
CN[C@@H]1CN[C@@H](/N=C/[C@@]23CC[C@@H]2CC[C@H](O)C3)[C@@H]1S(N)(=O)=O: 0.020
CN[C@@H]1CN[C@@H](/N=C/[C@@]23CC[C@@H]2CC[C@@H](O)C3)[C@@H]1S(N)(=O)=O: 0.032
CN[C@@H]1CN[C@@H](/N=C\[C@@]23CC[C@H]2CC[C@@H](O)C3)[C@@H]1S(N)(=O)=O: 0.808